**Electron affinities of radicals (calculated, gas phase, 298.15 K, from a machine-learned potential, ±0.02 eV)**

radical: anion; electron affinity (eV)
- NC(=O)C1CCCC(CO)[N]1: NC(=O)C1CCCC(CO)[N-]1; 1.909
- CS(=O)(=O)COC(=O)N[CH]C(N)=O: CS(=O)(=O)COC(=O)N[CH-]C(N)=O; 1.989
- [NH]c1cnc(-c2ccccc2)nc1: [NH-]c1cnc(-c2ccccc2)nc1; 2.315
- NC(=O)C1CCCC(C[O])N1: NC(=O)C1CCCC(C[O-])N1; 2.415
- CS(=O)(=O)[CH]OC(=O)NCC(N)=O: CS(=O)(=O)[CH-]OC(=O)NCC(N)=O; 2.485
- [CH2]S(=O)(=O)COC(=O)NCC(N)=O: [CH2-]S(=O)(=O)COC(=O)NCC(N)=O; 2.964
- [NH]C(=O)C1CCCC(CO)N1: [NH-]C(=O)C1CCCC(CO)N1; 3.277
- CS(=O)(=O)COC(=O)NCC([NH])=O: CS(=O)(=O)COC(=O)NCC([NH-])=O; 3.600
- CS(=O)(=O)COC(=O)[N]CC(N)=O: CS(=O)(=O)COC(=O)[N-]CC(N)=O; 3.895